Tautomeric equilibria (calculated, gas phase, 298.15 K, ±0.4 kcal/mol)

tautomer A,tautomer B,ΔH (A to B) (kcal/mol),ΔG (A to B) (kcal/mol)
CN(C)C(=O)CC(F)(F)F,CN(C)C(O)=CC(F)(F)F,18.6,19.3
CN(C)C(=O)CC1CC1,CN(C)C(O)=CC1CC1,20.6,21.6